## Heats of reaction, computed (gas phase, 298.15 K, ±3 kJ/mol)

reaction: reaction enthalpy (kJ/mol) | ΔG (kJ/mol)
- CSCOCNC(C)=O + ClCl → CC(=O)NCOCSCCl + Cl: -101.5 | -101.1
- CSCOCNC(C)=O + C → CC + CSCOCNC=O: 43.4 | 38.9
- CSCOCNC(C)=O + OO → CC(=O)NCOCS(C)=O + O: -225.0 | -217.8
- CSCOCNC(C)=O + O → CC(=O)O + CSCOCN: 14.9 | 5.3